# Geometry (calculated, isolated molecules, Å, at the energy minimum)

31
C10H16ClFN2O
H -2.624 -0.969 1.570
H 2.107 1.262 -1.254
H 0.603 1.406 0.832
H 0.565 -1.179 -2.238
N -2.625 0.758 0.346
H -3.472 1.175 0.706
C -0.107 -0.596 0.432
H -1.416 -1.121 -1.223
H 1.462 -0.218 2.326
H -0.066 2.438 -1.265
C -2.603 -0.695 0.509
H -1.312 -2.340 0.041
C 1.347 -0.708 -1.639
H -3.500 -1.090 0.038
C -1.505 1.427 0.845
H 1.348 1.092 -2.824
O 3.560 -0.867 0.062
C 1.189 -1.138 -0.178
F -1.669 2.757 0.631
C -0.046 1.351 -1.203
C -0.196 0.929 0.261
C 2.467 -0.780 0.590
C 1.260 0.807 -1.775
H 1.151 -2.231 -0.136
N 2.342 -0.425 1.896
Cl -1.374 1.296 2.705
H 2.305 -1.069 -2.005
H 3.185 -0.169 2.377
H -0.126 -0.824 1.501
C -1.356 -1.266 -0.145
H -0.894 0.986 -1.785
SMILES: NC(=O)[C@@H]1CCC[C@@H]2[C@H]1CCN[C@@]2(F)Cl

25
C9H12N2OS
S -0.774 2.225 -0.518
C -0.910 -2.863 0.950
H 0.852 1.900 -3.018
H 0.640 3.567 -2.542
H -3.040 -2.589 0.906
N 2.624 2.927 -2.640
N -0.976 -4.258 0.956
C -0.780 -0.054 1.074
H 1.233 -2.790 1.035
C 0.321 -2.209 1.019
C 0.949 2.197 -0.927
C 1.233 2.673 -2.348
C -2.007 -0.713 1.008
H -0.157 -4.713 0.589
H 1.344 -0.329 1.121
H -1.564 1.858 1.663
H -2.924 -0.136 1.004
H -1.815 -4.633 0.546
O 1.815 1.827 -0.171
H 2.964 3.685 -2.062
H 0.205 1.787 1.591
H 3.176 2.119 -2.383
C -0.715 1.441 1.125
C -2.077 -2.096 0.947
C 0.383 -0.823 1.078
SMILES: NCC(=O)SCc1ccc(N)cc1

18
C6H9ClO2
H -2.166 -0.262 0.696
C 0.012 1.323 -0.763
O 1.045 -0.674 0.098
H 1.876 0.972 -1.796
H 0.451 0.837 -2.825
C -1.107 -0.235 0.936
C 0.894 1.395 -2.000
C -0.588 -1.527 1.532
H -1.037 -2.399 1.058
H -0.965 1.768 -0.965
C -0.222 -0.092 -0.296
C 0.892 -1.504 1.155
H 1.026 2.424 -2.325
H 0.458 1.885 0.060
Cl -0.834 -1.694 3.269
H -0.918 0.585 1.629
O 1.791 -2.103 1.657
H -0.608 -0.699 -1.120
SMILES: CC[C@@H]1C[C@H](Cl)C(=O)O1

16
C4H6N4OS
O -1.983 -0.661 -1.309
N 2.058 -0.911 2.500
C 0.076 0.357 -0.589
C 0.680 -0.301 -1.818
H -1.533 1.025 1.311
N -2.063 0.622 0.557
H 0.139 0.009 -2.707
C -1.428 0.031 -0.482
N 1.332 0.091 2.816
N 0.601 0.627 1.810
H 0.600 -1.385 -1.755
C 0.785 -0.011 0.678
H 1.727 -0.023 -1.923
S 1.885 -1.289 0.874
H 0.147 1.444 -0.670
H -3.024 0.374 0.708
SMILES: C[C@@H](C(N)=O)c1nnns1

26
C9H9BN4O3
H -1.264 2.760 -1.909
C -0.136 -2.456 0.495
H 1.360 -2.779 1.960
C -0.735 -0.647 1.409
B -0.025 -3.673 -0.475
H -0.967 1.157 2.476
C -0.254 1.976 -0.194
O -0.854 -3.761 -1.539
C -1.528 1.507 0.427
H 0.917 -5.324 -0.861
N 0.253 -1.071 2.187
H -1.458 -3.013 -1.573
C -0.306 2.625 -1.427
H 0.883 3.579 -2.946
H 1.082 1.320 1.371
C 0.873 3.074 -1.992
N -1.008 -1.461 0.357
H 3.003 3.207 -1.713
O -2.597 1.831 -0.044
C 0.991 1.817 0.415
C -1.464 0.627 1.663
H -2.493 0.426 1.954
N 0.613 -2.221 1.587
N 2.137 2.253 -0.116
C 2.064 2.865 -1.299
O 0.914 -4.616 -0.213
SMILES: O=C(Cc1n[nH]c(B(O)O)n1)c1cccnc1

22
C9H10ClNO
H -1.245 1.960 -2.219
C -0.280 0.036 -2.045
Cl 0.106 1.723 -4.126
H 2.203 -1.231 0.494
H 0.634 0.419 -1.586
C -0.510 0.111 1.986
H 0.198 -2.122 -0.489
C 2.195 0.139 2.148
H -1.591 0.136 1.955
C -0.976 1.114 -2.843
N 1.518 0.886 3.021
C 1.593 -0.645 1.169
C 0.185 0.859 2.926
H -1.870 0.737 -3.326
H -0.353 1.469 3.639
C 0.206 -0.669 1.080
O -2.337 -0.222 -0.862
H 0.027 -0.786 -2.697
C -1.170 -0.528 -0.963
C -0.511 -1.474 0.026
H -1.295 -2.079 0.477
H 3.274 0.166 2.234
SMILES: O=C(CCCl)Cc1ccncc1